## Conformers (calculated, isolated molecules, atoms numbered as in the SMILES, hydrogens last, ±0.1 kcal/mol)

### C/N=C(\CCCO)OC

conformer	shape	energy above the lowest (kcal/mol)
1	N2-C3-C4-C5 91°; C3-C4-C5-C6 52°; C4-C5-C6-O7 54°; C5-C6-O7-H19 -76°; N2-C3-O8-C9 -2°	0.00
2	N2-C3-C4-C5 -89°; C3-C4-C5-C6 -75°; C4-C5-C6-O7 70°; C5-C6-O7-H19 -65°; N2-C3-O8-C9 1°	0.91
3	N2-C3-C4-C5 113°; C3-C4-C5-C6 -64°; C4-C5-C6-O7 -62°; C5-C6-O7-H19 -179°; N2-C3-O8-C9 -1°	0.97
4	N2-C3-C4-C5 -112°; C3-C4-C5-C6 64°; C4-C5-C6-O7 61°; C5-C6-O7-H19 67°; N2-C3-O8-C9 0°	1.25
5	N2-C3-C4-C5 95°; C3-C4-C5-C6 180°; C4-C5-C6-O7 62°; C5-C6-O7-H19 -178°; N2-C3-O8-C9 -1°	1.71

### CC#C[C@H]1C(=O)NC(=O)[C@H]1CF

conformer	shape	energy above the lowest (kcal/mol)
1	C8-C10-C11-F12 57°	0.00
2	C8-C10-C11-F12 -171°	0.28
3	C8-C10-C11-F12 -80°	2.41
4	C8-C10-C11-F12 -64°	2.44